## Conformers of NNc1ncc(C[C@H](Oc2ccc(O)cc2)[C@H]2CC[C@H](F)[C@@H]2F)o1 (calculated, isolated molecules, atoms numbered as in the SMILES, hydrogens last, ±0.1 kcal/mol)

conformer: shape, relative energy (kcal/mol)
1: H25-N1-N2-C3 81°; N1-N2-C3-N4 -20°; C5-C6-C7-C8 121°; C6-C7-C8-O9 -57°; C7-C8-O9-C10 87°, 0.00
2: H25-N1-N2-C3 87°; N1-N2-C3-N4 -15°; C5-C6-C7-C8 97°; C6-C7-C8-O9 -179°; C7-C8-O9-C10 75°, 0.50
3: H25-N1-N2-C3 -27°; N1-N2-C3-N4 -16°; C5-C6-C7-C8 -112°; C6-C7-C8-O9 -169°; C7-C8-O9-C10 77°, 0.56
4: H25-N1-N2-C3 -86°; N1-N2-C3-N4 12°; C5-C6-C7-C8 104°; C6-C7-C8-O9 -62°; C7-C8-O9-C10 83°, 1.40
5: H25-N1-N2-C3 -84°; N1-N2-C3-N4 -151°; C5-C6-C7-C8 -114°; C6-C7-C8-O9 -166°; C7-C8-O9-C10 77°, 1.85